Reaction energies, calculated (isolated molecules, 298.15 K, machine-learned potential, ±0.03 eV)

reaction,type,ΔH (eV)
O=S(=O)(CF)NCBr + ClCl (chlorine) ⇌ O=S(=O)(CF)NC(Cl)Br + Cl (hydrogen chloride),chlorination of a saturated carbon,-1.020
CC1CCNCN1C + ClCl (chlorine) ⇌ CC1CC(Cl)NCN1C + Cl (hydrogen chloride),chlorination of a saturated carbon,-1.469
CCN=CCBr + ClCl (chlorine) ⇌ ClCCN=CCBr + Cl (hydrogen chloride),chlorination of a saturated carbon,-1.234